Conformers, calculated (isolated molecules, atoms numbered as in the SMILES, hydrogens last, ±0.4 kJ/mol)

**N#CCC(O)(O)c1ccc(F)cc1**

| conformer | shape | energy above the lowest (kJ/mol) |
| --- | --- | --- |
| 1 | C2-C3-C4-O5 66°; C3-C4-O5-H16 -179°; C3-C4-O6-H17 58°; C3-C4-C7-C8 -80° | 0.00 |
| 2 | C2-C3-C4-O5 -180°; C3-C4-O5-H16 -67°; C3-C4-O6-H17 -172°; C3-C4-C7-C8 82° | 4.63 |
| 3 | C2-C3-C4-O5 -179°; C3-C4-O5-H16 -180°; C3-C4-O6-H17 -159°; C3-C4-C7-C8 86° | 9.68 |

**CC(=O)N[C@@H]1CCC[C@@H](Cc2ccccc2)N1**

| conformer | shape | energy above the lowest (kJ/mol) |
| --- | --- | --- |
| 1 | C1-C2-N4-C5 -180°; C2-N4-C5-C6 -172°; C8-C9-C10-C11 -176°; C9-C10-C11-C12 -99°; N4 on C5 axial; C10 on C9 equatorial | 0.00 |
| 2 | C1-C2-N4-C5 179°; C2-N4-C5-C6 -176°; C8-C9-C10-C11 -65°; C9-C10-C11-C12 102°; N4 on C5 axial; C10 on C9 equatorial | 1.23 |
| 3 | C1-C2-N4-C5 -176°; C2-N4-C5-C6 -79°; C8-C9-C10-C11 -176°; C9-C10-C11-C12 79°; N4 on C5 axial; C10 on C9 equatorial | 7.33 |
| 4 | C1-C2-N4-C5 176°; C2-N4-C5-C6 -81°; C8-C9-C10-C11 -65°; C9-C10-C11-C12 -77°; N4 on C5 axial; C10 on C9 equatorial | 12.53 |

**CC(=O)N[C@@H]1CCC[C@H](Cc2ccccc2)N1**

| conformer | shape | energy above the lowest (kJ/mol) |
| --- | --- | --- |
| 1 | C1-C2-N4-C5 177°; C2-N4-C5-C6 -88°; C8-C9-C10-C11 179°; C9-C10-C11-C12 -78°; N4 on C5 equatorial; C10 on C9 equatorial | 0.00 |
| 2 | C1-C2-N4-C5 173°; C2-N4-C5-C6 -84°; C8-C9-C10-C11 64°; C9-C10-C11-C12 -103°; N4 on C5 equatorial; C10 on C9 equatorial | 4.69 |
| 3 | C1-C2-N4-C5 15°; C2-N4-C5-C6 -156°; C8-C9-C10-C11 179°; C9-C10-C11-C12 -79°; N4 on C5 equatorial; C10 on C9 equatorial | 7.23 |
| 4 | C1-C2-N4-C5 175°; C2-N4-C5-C6 -92°; C8-C9-C10-C11 -53°; C9-C10-C11-C12 -81°; N4 on C5 equatorial; C10 on C9 equatorial | 9.21 |
| 5 | C1-C2-N4-C5 -169°; C2-N4-C5-C6 -75°; C8-C9-C10-C11 -65°; C9-C10-C11-C12 92°; N4 on C5 equatorial; C10 on C9 equatorial | 11.08 |

**COc1ccc([C@@H](CSC)N=O)cc1**

| conformer | shape | energy above the lowest (kJ/mol) |
| --- | --- | --- |
| 1 | C1-O2-C3-C4 1°; C5-C6-C7-C8 113°; C6-C7-C8-S9 -67°; C7-C8-S9-C10 85°; C6-C7-N11-O12 124° | 0.00 |
| 2 | C1-O2-C3-C4 0°; C5-C6-C7-C8 122°; C6-C7-C8-S9 -179°; C7-C8-S9-C10 70°; C6-C7-N11-O12 112° | 1.95 |
| 3 | C1-O2-C3-C4 180°; C5-C6-C7-C8 119°; C6-C7-C8-S9 180°; C7-C8-S9-C10 68°; C6-C7-N11-O12 114° | 2.00 |
| 4 | C1-O2-C3-C4 -1°; C5-C6-C7-C8 126°; C6-C7-C8-S9 -63°; C7-C8-S9-C10 -69°; C6-C7-N11-O12 123° | 3.27 |
| 5 | C1-O2-C3-C4 -179°; C5-C6-C7-C8 127°; C6-C7-C8-S9 -60°; C7-C8-S9-C10 -67°; C6-C7-N11-O12 123° | 3.39 |

**COC(=O)CC(=O)OCBr**

| conformer | shape | energy above the lowest (kJ/mol) |
| --- | --- | --- |
| 1 | C1-O2-C3-O4 1°; O2-C3-C5-C6 -178°; C3-C5-C6-O7 -100°; C5-C6-O8-C9 -178°; C6-O8-C9-Br10 -86° | 0.00 |
| 2 | C1-O2-C3-O4 0°; O2-C3-C5-C6 174°; C3-C5-C6-O7 104°; C5-C6-O8-C9 177°; C6-O8-C9-Br10 87° | 0.03 |
| 3 | C1-O2-C3-O4 4°; O2-C3-C5-C6 71°; C3-C5-C6-O7 15°; C5-C6-O8-C9 -176°; C6-O8-C9-Br10 85° | 1.63 |
| 4 | C1-O2-C3-O4 0°; O2-C3-C5-C6 176°; C3-C5-C6-O7 100°; C5-C6-O8-C9 175°; C6-O8-C9-Br10 -180° | 8.37 |
| 5 | C1-O2-C3-O4 0°; O2-C3-C5-C6 176°; C3-C5-C6-O7 -94°; C5-C6-O8-C9 -175°; C6-O8-C9-Br10 -174° | 8.48 |

17
COC(=O)CC(=O)OCBr conformer 1, 0.00 kJ/mol
C 1.216 3.015 0.981
O 1.435 1.866 0.151
C 0.615 0.840 0.401
O -0.250 0.849 1.236
C 0.942 -0.328 -0.501
C -0.007 -1.464 -0.250
O 0.223 -2.431 0.415
O -1.187 -1.242 -0.884
C -2.166 -2.225 -0.691
Br -1.959 -3.682 -1.959
H 1.954 3.743 0.666
H 1.352 2.753 2.026
H 0.210 3.397 0.834
H 0.887 0.001 -1.537
H 1.956 -0.660 -0.291
H -3.123 -1.769 -0.896
H -2.097 -2.665 0.296

17
COC(=O)CC(=O)OCBr conformer 2, 0.03 kJ/mol
C 1.520 2.153 -2.094
O 1.150 0.783 -1.881
C 0.262 0.600 -0.898
O -0.201 1.483 -0.228
C -0.087 -0.865 -0.767
C -0.960 -1.087 0.435
O -2.140 -1.284 0.417
O -0.218 -1.024 1.571
C -0.937 -1.148 2.766
Br -1.158 -3.010 3.270
H 2.210 2.141 -2.928
H 0.641 2.747 -2.328
H 1.997 2.553 -1.204
H -0.625 -1.179 -1.658
H 0.831 -1.444 -0.688
H -0.349 -0.684 3.544
H -1.934 -0.735 2.672

17
COC(=O)CC(=O)OCBr conformer 3, 1.63 kJ/mol
C 0.478 -2.192 -2.293
O 0.289 -1.636 -0.985
C -0.892 -1.033 -0.807
O -1.772 -1.005 -1.624
C -0.960 -0.399 0.558
C -0.062 0.807 0.633
O 0.426 1.384 -0.294
O 0.107 1.179 1.931
C 0.850 2.352 2.125
Br -0.270 3.929 1.975
H 1.474 -2.619 -2.285
H 0.399 -1.410 -3.043
H -0.269 -2.957 -2.489
H -0.668 -1.109 1.329
H -1.981 -0.075 0.749
H 1.224 2.329 3.139
H 1.629 2.457 1.379

17
COC(=O)CC(=O)OCBr conformer 4, 8.37 kJ/mol
C 3.101 0.475 -1.154
O 1.826 1.101 -0.955
C 0.997 0.422 -0.155
O 1.264 -0.625 0.370
C -0.310 1.165 0.003
C -1.270 0.346 0.819
O -1.504 0.499 1.986
O -1.842 -0.610 0.059
C -2.673 -1.492 0.794
Br -3.385 -2.770 -0.446
H 3.656 1.148 -1.797
H 2.972 -0.494 -1.629
H 3.608 0.343 -0.202
H -0.121 2.107 0.512
H -0.718 1.372 -0.984
H -3.504 -0.960 1.243
H -2.096 -2.027 1.539

**CS(=O)(=O)CC(=N)C1CC1**

| conformer | shape | energy above the lowest (kJ/mol) |
| --- | --- | --- |
| 1 | C1-S2-C5-C6 69°; S2-C5-C6-N7 -94°; C5-C6-C8-C9 98° | 0.00 |
| 2 | C1-S2-C5-C6 69°; S2-C5-C6-N7 -97°; C5-C6-C8-C9 -161° | 1.13 |
| 3 | C1-S2-C5-C6 -73°; S2-C5-C6-N7 76°; C5-C6-C8-C9 161° | 2.46 |
| 4 | C1-S2-C5-C6 -52°; S2-C5-C6-N7 111°; C5-C6-C8-C9 149° | 4.58 |
| 5 | C1-S2-C5-C6 55°; S2-C5-C6-N7 54°; C5-C6-C8-C9 130°; hydrogen bond N7-H···O4 2.27 Å | 5.83 |